**Bonds broken and formed (calculated, isolated molecules, 298.15 K, bond dissociation enthalpies in kJ/mol, machine-learned potential, ±2 kJ/mol)**

C=CCC(O)CC=C + [H][H] (hydrogen) -> C=C (ethylene) + C=CCC(C)O
Broken: C-C in C=CCC(O)CC=C 424.8, H-H in [H][H] (hydrogen) 435.4
Formed: C-H in C=C (ethylene) 462.1, C-H in C=CCC(C)O 430.2
ΔH = 860.2 - 892.3 = -32.1 kJ/mol

C=CCC(O)CCO + C (methane) -> C=CC (propene) + CC(O)CCO
Broken: C-C in C=CCC(O)CCO 421.6, C-H in C (methane) 438.0
Formed: C-C in C=CC (propene) 423.0, C-H in CC(O)CCO 429.8
ΔH = 859.6 - 852.8 = 6.8 kJ/mol